Electron affinities of radicals (calculated, gas phase, 298.15 K, ±0.02 eV)

radical,anion,electron affinity (eV)
N=C([O])Cc1ccccc1,N=C([O-])Cc1ccccc1,2.996